Bond dissociation enthalpies, computed (isolated molecules, 298.15 K, from a machine-learned potential, ±2 kJ/mol)

C=CCCC(C=C)C(=C)C:

bond: radicals formed | bond dissociation enthalpy (kJ/mol)
C-C: vinyl radical, [CH]=C + [CH2]CC(C=C)C(=C)C | 421
C-C: allyl radical, [CH2]C=C + [CH2]C(C=C)C(=C)C | 316
C-C: [CH2]CC=C + C=C[CH]C(=C)C | 275
C-C: C=CCC[CH]C(=C)C + vinyl radical, [CH]=C | 364
C-C: C=C[CH]CCC=C + C=[C]C | 350
C-C: C=[C]C(C=C)CCC=C + methyl radical, [CH3] | 416
C-H: [CH]=CCCC(C=C)C(=C)C + hydrogen atom, [H] | 466
C-H: C=[C]CCC(C=C)C(=C)C + hydrogen atom, [H] | 450
C-H: C=C[CH]CC(C=C)C(=C)C + hydrogen atom, [H] | 358
C-H: C=CC[CH]C(C=C)C(=C)C + hydrogen atom, [H] | 417
C-H: C=CCC[C](C=C)C(=C)C + hydrogen atom, [H] | 331
C-H: C=[C]C(CCC=C)C(=C)C + hydrogen atom, [H] | 450
C-H: [CH]=CC(CCC=C)C(=C)C + hydrogen atom, [H] | 462
C-H: [CH]=C(C)C(C=C)CCC=C + hydrogen atom, [H] | 467
C-H: [CH2]C(=C)C(C=C)CCC=C + hydrogen atom, [H] | 371

NCC(CO)OP(=O)(O)O:

C-N: amino radical, [NH2] + [CH2]C(CO)OP(=O)(O)O | 375
C-C: [CH2]N + O=P(O)(O)O[CH]CO | 364
C-C: NC[CH]OP(=O)(O)O + [CH2]O | 370
C-O: [CH2]C(CN)OP(=O)(O)O + hydroxyl radical, [OH] | 404
C-O: NC[CH]CO + [O]P(=O)(O)O | 424
O-P: NCC([O])CO + O=[P](O)O | 498
O-P: NCC(CO)O[P](=O)O + hydroxyl radical, [OH] | 523
N-H: [NH]CC(CO)OP(=O)(O)O + hydrogen atom, [H] | 425
C-H: N[CH]C(CO)OP(=O)(O)O + hydrogen atom, [H] | 405
C-H: NC[C](CO)OP(=O)(O)O + hydrogen atom, [H] | 418
C-H: NCC([CH]O)OP(=O)(O)O + hydrogen atom, [H] | 393
O-H: NCC(C[O])OP(=O)(O)O + hydrogen atom, [H] | 451
O-H: NCC(CO)OP([O])(=O)O + hydrogen atom, [H] | 479

CC(C)(C)C(C)(C)C[N+](=O)[O-]:

C-C: methyl radical, [CH3] + C[C](C)C(C)(C)C[N+](=O)[O-] | 349
C-C: tert-butyl radical, C[C](C)C + C[C](C)C[N+](=O)[O-] | 324
C-C: C[C](C[N+](=O)[O-])C(C)(C)C + methyl radical, [CH3] | 346
C-C: C[C](C)C(C)(C)C + [CH2][N+](=O)[O-] | 357
C-H: [CH2]C(C)(C)C(C)(C)C[N+](=O)[O-] + hydrogen atom, [H] | 424
C-H: [CH2]C(C)(C[N+](=O)[O-])C(C)(C)C + hydrogen atom, [H] | 426
C-H: CC(C)(C)C(C)(C)[CH][N+](=O)[O-] + hydrogen atom, [H] | 413
C-N: [CH2]C(C)(C)C(C)(C)C + O=[N+][O-] | 257